# Calculated enthalpies of isomers of C9H9NO3 (isolated molecules, 298.15 K, machine-learned potential, ±2 kJ/mol)

isomer,enthalpy above the lowest of these (kJ/mol)
NC(=O)[C@@H](C(=O)O)c1ccccc1,0.0
COC(=O)c1cccc(C(N)=O)c1,29.5
COC(=O)CC(=O)c1ccncc1,131.0
CC(=O)Cc1ccc([N+](=O)[O-])cc1,366.2
C=C(O)Cc1ccc([N+](=O)[O-])cc1,411.2
O=C[C@@H](COc1ccccc1)N=O,425.0